## Isomers of C9H16F2N2O2 (computed, isolated molecules, 298.15 K, ±0.7 kcal/mol)

isomer: ΔH relative to the lowest isomer listed (kcal/mol)
CC(=O)N[C@@H](O)[C@@H]1CCCCN1C(F)F: 0.0
CO[C@@H]1CN(C(F)F)[C@H]2CNCC[C@]21O: 33.4